Conformers (calculated, isolated molecules, atoms numbered as in the SMILES, hydrogens last, ±0.1 kcal/mol)

**C=C[C@H](CC)S/C=C\c1cccs1**

conformer: shape, ΔE (kcal/mol)
1: C1-C2-C3-C4 -123°; C2-C3-C4-C5 66°; C2-C3-S6-C7 -62°; C3-S6-C7-C8 -175°; C7-C8-C9-C10 0°, 0.00
2: C1-C2-C3-C4 -125°; C2-C3-C4-C5 65°; C2-C3-S6-C7 -62°; C3-S6-C7-C8 -166°; C7-C8-C9-C10 -10°, 0.01
3: C1-C2-C3-C4 -123°; C2-C3-C4-C5 66°; C2-C3-S6-C7 -60°; C3-S6-C7-C8 -180°; C7-C8-C9-C10 7°, 0.07
4: C1-C2-C3-C4 -124°; C2-C3-C4-C5 171°; C2-C3-S6-C7 -62°; C3-S6-C7-C8 -166°; C7-C8-C9-C10 -14°, 0.46
5: C1-C2-C3-C4 -123°; C2-C3-C4-C5 66°; C2-C3-S6-C7 -171°; C3-S6-C7-C8 -163°; C7-C8-C9-C10 -12°, 1.53

**C=C[C@H](CCO)S/C=C\C**

1: C1-C2-C3-C4 9°; C2-C3-C4-C5 173°; C3-C4-C5-O6 -60°; C4-C5-O6-H19 173°; C2-C3-S7-C8 64°, 0.00
2: C1-C2-C3-C4 -124°; C2-C3-C4-C5 170°; C3-C4-C5-O6 78°; C4-C5-O6-H19 -61°; C2-C3-S7-C8 -68°, 0.25
3: C1-C2-C3-C4 -122°; C2-C3-C4-C5 63°; C3-C4-C5-O6 62°; C4-C5-O6-H19 -177°; C2-C3-S7-C8 -64°, 0.34
4: C1-C2-C3-C4 -120°; C2-C3-C4-C5 68°; C3-C4-C5-O6 61°; C4-C5-O6-H19 66°; C2-C3-S7-C8 -64°, 0.54
5: C1-C2-C3-C4 -115°; C2-C3-C4-C5 178°; C3-C4-C5-O6 80°; C4-C5-O6-H19 -65°; C2-C3-S7-C8 68°, 1.01

**C=C[C@H](CCO)S/C=C\C(=O)OC**

1: C1-C2-C3-C4 -124°; C2-C3-C4-C5 166°; C3-C4-C5-O6 -62°; C4-C5-O6-H22 -68°; C2-C3-S7-C8 -67°, 0.00
2: C1-C2-C3-C4 14°; C2-C3-C4-C5 71°; C3-C4-C5-O6 60°; C4-C5-O6-H22 68°; C2-C3-S7-C8 60°, 0.88
3: C1-C2-C3-C4 -122°; C2-C3-C4-C5 66°; C3-C4-C5-O6 -74°; C4-C5-O6-H22 63°; C2-C3-S7-C8 -166°, 1.32
4: C1-C2-C3-C4 -116°; C2-C3-C4-C5 62°; C3-C4-C5-O6 61°; C4-C5-O6-H22 -178°; C2-C3-S7-C8 65°, 1.38
5: C1-C2-C3-C4 -121°; C2-C3-C4-C5 52°; C3-C4-C5-O6 54°; C4-C5-O6-H22 -83°; C2-C3-S7-C8 64°, 1.82

**C=C[C@H](CCO)S/C=C/C1CCC1**

1: C1-C2-C3-C4 8°; C2-C3-C4-C5 -174°; C3-C4-C5-O6 -50°; C4-C5-O6-H22 84°; C2-C3-S7-C8 71°, 0.00
2: C1-C2-C3-C4 -126°; C2-C3-C4-C5 172°; C3-C4-C5-O6 -62°; C4-C5-O6-H22 171°; C2-C3-S7-C8 -65°, 0.20
3: C1-C2-C3-C4 -126°; C2-C3-C4-C5 171°; C3-C4-C5-O6 79°; C4-C5-O6-H22 -63°; C2-C3-S7-C8 -69°, 0.33
4: C1-C2-C3-C4 -118°; C2-C3-C4-C5 175°; C3-C4-C5-O6 -60°; C4-C5-O6-H22 169°; C2-C3-S7-C8 69°, 1.39
5: C1-C2-C3-C4 -115°; C2-C3-C4-C5 -58°; C3-C4-C5-O6 -75°; C4-C5-O6-H22 52°; C2-C3-S7-C8 -172°, 1.47

**C=C[C@H](CCO)S/C=C/CC(C)=O**

1: C1-C2-C3-C4 -114°; C2-C3-C4-C5 -177°; C3-C4-C5-O6 -57°; C4-C5-O6-H22 152°; C2-C3-S7-C8 -147°; hydrogen bond O6-H···O13 1.97 Å, 0.00
2: C1-C2-C3-C4 -123°; C2-C3-C4-C5 172°; C3-C4-C5-O6 80°; C4-C5-O6-H22 -66°; C2-C3-S7-C8 -67°, 3.25
3: C1-C2-C3-C4 10°; C2-C3-C4-C5 173°; C3-C4-C5-O6 -59°; C4-C5-O6-H22 174°; C2-C3-S7-C8 58°, 3.30
4: C1-C2-C3-C4 15°; C2-C3-C4-C5 71°; C3-C4-C5-O6 61°; C4-C5-O6-H22 66°; C2-C3-S7-C8 66°, 3.89

**C=C[C@H](CCO)S/C=C\CC(C)=O**

1: C1-C2-C3-C4 5°; C2-C3-C4-C5 -178°; C3-C4-C5-O6 -56°; C4-C5-O6-H22 149°; C2-C3-S7-C8 -133°; hydrogen bond O6-H···O13 2.09 Å, 0.00
2: C1-C2-C3-C4 15°; C2-C3-C4-C5 71°; C3-C4-C5-O6 61°; C4-C5-O6-H22 68°; C2-C3-S7-C8 64°, 2.06
3: C1-C2-C3-C4 3°; C2-C3-C4-C5 171°; C3-C4-C5-O6 -60°; C4-C5-O6-H22 175°; C2-C3-S7-C8 -76°, 2.49
4: C1-C2-C3-C4 -120°; C2-C3-C4-C5 66°; C3-C4-C5-O6 60°; C4-C5-O6-H22 67°; C2-C3-S7-C8 62°, 2.57
5: C1-C2-C3-C4 -126°; C2-C3-C4-C5 65°; C3-C4-C5-O6 177°; C4-C5-O6-H22 67°; C2-C3-S7-C8 -62°, 3.12